Tautomeric equilibria, calculated (isolated molecules, 298.15 K, from a machine-learned potential, ±3 kJ/mol):

tautomer A,tautomer B,ΔH (A to B) (kJ/mol),ΔG (A to B) (kJ/mol)
CN=C(O)C(Cl)CN(C)C,CNC(=O)C(Cl)CN(C)C,-48.0,-52.4
CNC(O)=C(Cl)CN(C)C,CNC(=O)C(Cl)CN(C)C,-75.9,-79.2
C=C(O)CC(F)C(O)=NC,CNC(=O)C(F)CC(C)=O,-113.0,-119.9
CNC(O)=C(F)C=C(C)O,CNC(=O)C(F)CC(C)=O,-144.0,-147.2
CNC(O)=C(F)CC(C)=O,CNC(=O)C(F)CC(C)=O,-113.3,-116.5
CN=C(O)C(F)CC(C)=O,CNC(=O)C(F)CC(C)=O,-61.7,-65.0
CNC(O)=CCC1CC1,CNC(=O)CCC1CC1,-103.1,-107.9
CN=C(O)CCC1CC1,CNC(=O)CCC1CC1,-57.4,-59.6
COC(O)=C(CCO)C(O)=NCS(C)(=O)=O,COC(=O)C(CCO)C(=O)NCS(C)(=O)=O,-100.1,-99.2
COC(=O)C(CCO)C(O)=NCS(C)(=O)=O,COC(=O)C(CCO)C(=O)NCS(C)(=O)=O,-46.8,-46.8
COC(O)=C(CCO)C(=O)NCS(C)(=O)=O,COC(=O)C(CCO)C(=O)NCS(C)(=O)=O,-44.6,-44.5
COC(=O)C(CCO)=C(O)NCS(C)(=O)=O,COC(=O)C(CCO)C(=O)NCS(C)(=O)=O,-34.8,-33.9
COC(=O)CC(C(=O)O)C(O)=NCCO,COC(=O)CC(C(=O)O)C(=O)NCCO,-67.1,-61.5
COC(O)=CC(C(=O)O)=C(O)NCCO,COC(=O)CC(C(=O)O)C(=O)NCCO,-146.4,-140.9
COC(=O)CC(C(=O)NCCO)=C(O)O,COC(=O)CC(C(=O)O)C(=O)NCCO,-27.4,-28.7
COC(O)=CC(C(=O)O)C(=O)NCCO,COC(=O)CC(C(=O)O)C(=O)NCCO,-92.2,-89.3
C=C(O)NC(C=C(O)OC)=C(O)NCS,COC(=O)CC(NC(C)=O)C(=O)NCS,-307.2,-308.9
C=C(O)NC(C=C(O)OC)C(O)=NCS,COC(=O)CC(NC(C)=O)C(=O)NCS,-285.1,-289.4
COC(O)=CC(N=C(C)O)C(O)=NCS,COC(=O)CC(NC(C)=O)C(=O)NCS,-192.4,-199.4
C=C(O)NC(CC(=O)OC)=C(O)NCS,COC(=O)CC(NC(C)=O)C(=O)NCS,-214.9,-214.2